**Calculated deprotonation enthalpies (gas phase, 298.15 K, from a machine-learned potential, ±0.6 kcal/mol)**

NC(=O)C(N)C(=O)OCCc1ccccc1:

ion formed                      atom  deprotonation enthalpy (kcal/mol)
NC(=O)[C-](N)C(=O)OCCc1ccccc1   C     342.1
[NH-]C(=O)C(N)C(=O)OCCc1ccccc1  N     353.4
[NH-]C(C(N)=O)C(=O)OCCc1ccccc1  N     371.9

NC(=O)C(N)C(=O)OCCl:

ion formed               atom  deprotonation enthalpy (kcal/mol)
NC(=O)[C-](N)C(=O)OCCl   C     337.9
[NH-]C(=O)C(N)C(=O)OCCl  N     349.1
[NH-]C(C(N)=O)C(=O)OCCl  N     367.9

NC(=O)C(N)C(=O)OCS:

ion formed              atom  deprotonation enthalpy (kcal/mol)
NC(=O)C(N)C(=O)OC[S-]   S     338.8
NC(=O)[C-](N)C(=O)OCS   C     344.0
[NH-]C(=O)C(N)C(=O)OCS  N     347.2
[NH-]C(C(N)=O)C(=O)OCS  N     369.6

NC(=O)C(N)C(=O)OCc1ccccc1:

ion formed                     atom  deprotonation enthalpy (kcal/mol)
NC(=O)[C-](N)C(=O)OCc1ccccc1   C     343.9
[NH-]C(=O)C(N)C(=O)OCc1ccccc1  N     352.2
[NH-]C(C(N)=O)C(=O)OCc1ccccc1  N     371.0

NC(=O)COC(=O)C(N)C(=O)O:

ion formed                   atom  deprotonation enthalpy (kcal/mol)
NC(=O)COC(=O)C(N)C(=O)[O-]   O     320.0
NC(=O)COC(=O)[C-](N)C(=O)O   C     331.6
[NH-]C(=O)COC(=O)C(N)C(=O)O  N     342.4

NC(=O)COC(=O)C(N)C(F)(F)F:

ion formed                     atom  deprotonation enthalpy (kcal/mol)
[NH-]C(=O)COC(=O)C(N)C(F)(F)F  N     343.4
NC(=O)COC(=O)[C-](N)C(F)(F)F   C     343.6
[NH-]C(C(=O)OCC(N)=O)C(F)(F)F  N     353.3
NC(=O)[CH-]OC(=O)C(N)C(F)(F)F  C     362.6